Bond strengths of N#Cc1cc(C(F)(F)F)n[nH]1 (calculated, gas phase, 298.15 K, ±0.02 eV)

| bond | radicals formed | bond dissociation enthalpy (eV) |
| --- | --- | --- |
| C-C | [C]#N + FC(F)(F)c1c[c][nH]n1 | 5.938 |
| C-C | N#Cc1c[c]n[nH]1 + F[C](F)F | 4.891 |
| C-F | N#Cc1cc([C](F)F)n[nH]1 + fluorine atom, [F] | 5.244 |
| C-H | N#Cc1[c]c(C(F)(F)F)n[nH]1 + hydrogen atom, [H] | 5.347 |
| N-H | N#CC1=CC(C(F)(F)F)=N[N]1 + hydrogen atom, [H] | 4.812 |